Computed conformers (gas phase, atoms numbered as in the SMILES, hydrogens last, machine-learned potential, ±0.4 kJ/mol)

**C=CC(C=C)S/C=C\c1ccc(C)cc1**

conformer: shape, relative energy (kJ/mol)
1: C1-C2-C3-C4 7°; C2-C3-C4-C5 -122°; C2-C3-S6-C7 168°; C3-S6-C7-C8 168°; C7-C8-C9-C10 21°, 0.0
2: C1-C2-C3-C4 -115°; C2-C3-C4-C5 3°; C2-C3-S6-C7 69°; C3-S6-C7-C8 -162°; C7-C8-C9-C10 -21°, 0.9
3: C1-C2-C3-C4 -129°; C2-C3-C4-C5 15°; C2-C3-S6-C7 -71°; C3-S6-C7-C8 -172°; C7-C8-C9-C10 163°, 1.7
4: C1-C2-C3-C4 -116°; C2-C3-C4-C5 18°; C2-C3-S6-C7 73°; C3-S6-C7-C8 165°; C7-C8-C9-C10 -158°, 3.4
5: C1-C2-C3-C4 129°; C2-C3-C4-C5 -127°; C2-C3-S6-C7 -175°; C3-S6-C7-C8 -48°; C7-C8-C9-C10 -33°, 4.8

**C=CC(C=C)S/C=C\c1ccc(F)cc1**

1: C1-C2-C3-C4 -5°; C2-C3-C4-C5 124°; C2-C3-S6-C7 -168°; C3-S6-C7-C8 164°; C7-C8-C9-C10 -157°, 0.0
2: C1-C2-C3-C4 6°; C2-C3-C4-C5 -123°; C2-C3-S6-C7 168°; C3-S6-C7-C8 -168°; C7-C8-C9-C10 164°, 0.0
3: C1-C2-C3-C4 6°; C2-C3-C4-C5 -123°; C2-C3-S6-C7 169°; C3-S6-C7-C8 167°; C7-C8-C9-C10 21°, 0.8
4: C1-C2-C3-C4 -117°; C2-C3-C4-C5 1°; C2-C3-S6-C7 69°; C3-S6-C7-C8 -158°; C7-C8-C9-C10 155°, 1.7

**C=C[C@H](C=O)S/C=C/C#CC**

1: C1-C2-C3-C4 -128°; C2-C3-C4-O5 -19°; C2-C3-S6-C7 60°; C3-S6-C7-C8 -142°, 0.0
2: C1-C2-C3-C4 -129°; C2-C3-C4-O5 -19°; C2-C3-S6-C7 59°; C3-S6-C7-C8 -141°, 0.0
3: C1-C2-C3-C4 -126°; C2-C3-C4-O5 134°; C2-C3-S6-C7 -178°; C3-S6-C7-C8 -176°, 1.8
4: C1-C2-C3-C4 -16°; C2-C3-C4-O5 128°; C2-C3-S6-C7 -169°; C3-S6-C7-C8 -172°, 4.4
5: C1-C2-C3-C4 7°; C2-C3-C4-O5 -25°; C2-C3-S6-C7 61°; C3-S6-C7-C8 -148°, 4.7

**C=C[C@H](C=O)S/C=C/C(C)=O**

1: C1-C2-C3-C4 -126°; C2-C3-C4-O5 139°; C2-C3-S6-C7 -178°; C3-S6-C7-C8 -180°; C7-C8-C9-C10 0°, 0.0
2: C1-C2-C3-C4 135°; C2-C3-C4-O5 -16°; C2-C3-S6-C7 64°; C3-S6-C7-C8 178°; C7-C8-C9-C10 -1°, 0.1
3: C1-C2-C3-C4 -128°; C2-C3-C4-O5 -22°; C2-C3-S6-C7 64°; C3-S6-C7-C8 -169°; C7-C8-C9-C10 -2°, 0.8
4: C1-C2-C3-C4 -128°; C2-C3-C4-O5 -22°; C2-C3-S6-C7 62°; C3-S6-C7-C8 -158°; C7-C8-C9-C10 0°, 0.9
5: C1-C2-C3-C4 2°; C2-C3-C4-O5 -27°; C2-C3-S6-C7 63°; C3-S6-C7-C8 -176°; C7-C8-C9-C10 0°, 2.9

**C=C[C@H](C=O)S/C=C\C(C)=O**

1: C1-C2-C3-C4 -130°; C2-C3-C4-O5 -20°; C2-C3-S6-C7 65°; C3-S6-C7-C8 -177°; C7-C8-C9-C10 179°, 0.0
2: C1-C2-C3-C4 -128°; C2-C3-C4-O5 -19°; C2-C3-S6-C7 64°; C3-S6-C7-C8 -173°; C7-C8-C9-C10 -1°, 14.3
3: C1-C2-C3-C4 3°; C2-C3-C4-O5 -25°; C2-C3-S6-C7 63°; C3-S6-C7-C8 -179°; C7-C8-C9-C10 -1°, 16.8
4: C1-C2-C3-C4 -122°; C2-C3-C4-O5 124°; C2-C3-S6-C7 -60°; C3-S6-C7-C8 -177°; C7-C8-C9-C10 0°, 20.2

**C=C[C@H](C=O)S/C=C\COC**

1: C1-C2-C3-C4 -130°; C2-C3-C4-O5 -19°; C2-C3-S6-C7 59°; C3-S6-C7-C8 -146°; C7-C8-C9-O10 132°, 0.0
2: C1-C2-C3-C4 -127°; C2-C3-C4-O5 -19°; C2-C3-S6-C7 60°; C3-S6-C7-C8 -148°; C7-C8-C9-O10 148°, 1.1
3: C1-C2-C3-C4 -126°; C2-C3-C4-O5 -16°; C2-C3-S6-C7 68°; C3-S6-C7-C8 171°; C7-C8-C9-O10 -148°, 4.4
4: C1-C2-C3-C4 -127°; C2-C3-C4-O5 -19°; C2-C3-S6-C7 63°; C3-S6-C7-C8 -167°; C7-C8-C9-O10 -166°, 4.6
5: C1-C2-C3-C4 6°; C2-C3-C4-O5 -25°; C2-C3-S6-C7 61°; C3-S6-C7-C8 -156°; C7-C8-C9-O10 146°, 5.8